**Reaction enthalpies from bond strengths (calculated, isolated molecules, 298.15 K, bond dissociation enthalpies in kcal/mol, ±0.6 kcal/mol)**

NC(=O)CCCCC1CC1 + [H][H] → CCC(N)=O + CCC1CC1: ΔH -9.5 kcal/mol
  broken: C-C in NC(=O)CCCCC1CC1 89.4, H-H in [H][H] 104.1
  formed: C-H in CCC(N)=O 101.6, C-H in CCC1CC1 101.4

NC(=O)CCCCCc1ccccc1 + BrBr → BrCCCCc1ccccc1 + NC(=O)CBr: ΔH -4.1 kcal/mol
  broken: C-C in NC(=O)CCCCCc1ccccc1 87.5, Br-Br in BrBr 46.0
  formed: C-Br in BrCCCCc1ccccc1 71.4, C-Br in NC(=O)CBr 66.2

NC(=O)CCCCOP(=O)(O)O + N → NCCC(N)=O + CCOP(=O)(O)O: ΔH 15.5 kcal/mol
  broken: C-C in NC(=O)CCCCOP(=O)(O)O 99.4, N-H in N 107.2
  formed: C-N in NCCC(N)=O 88.0, C-H in CCOP(=O)(O)O 103.1